Relaxed molecules: calculated positions (Å); atoms in the order of the SMILES, hydrogens last

atom x y z
C1 0.004 -4.718 -0.624
C2 0.751 -3.982 0.197
C3 0.214 -3.013 1.211
C4 -1.238 -3.007 1.331
C5 -2.442 -2.984 1.395
C6 -3.897 -2.939 1.492
S7 0.864 -1.325 0.879
C8 0.051 -1.009 -0.632
C9 -0.043 0.164 -1.281
C10 0.495 1.474 -0.920
C11 -0.066 2.609 -1.517
C12 0.384 3.885 -1.204
C13 1.421 4.076 -0.292
C14 1.916 5.452 0.050
C15 1.996 2.946 0.288
C16 1.548 1.668 -0.018
H17 -1.076 -4.672 -0.588
H18 0.464 -5.383 -1.339
H19 1.832 -4.030 0.152
H20 0.659 -3.234 2.183
H21 -4.288 -2.077 0.958
H22 -4.341 -3.837 1.065
H23 -4.209 -2.866 2.531
H24 -0.428 -1.881 -1.060
H25 -0.627 0.143 -2.194
H26 -0.872 2.486 -2.228
H27 -0.077 4.744 -1.675
H28 2.951 5.586 -0.269
H29 1.313 6.217 -0.434
H30 1.882 5.623 1.126
H31 2.814 3.066 0.986
H32 2.044 0.821 0.432

SMILES: C=C[C@H](C#CC)S/C=C\c1ccc(C)cc1

---

atom x y z
N1 -0.148 -1.187 -1.129
C2 0.366 -0.179 -0.283
C3 1.550 -0.690 0.500
F4 1.196 -1.856 1.152
O5 -0.594 0.297 0.723
C6 -1.290 1.376 0.372
F7 -0.521 2.470 0.259
F8 -2.210 1.614 1.287
F9 -1.906 1.235 -0.815
H10 -0.391 -2.013 -0.602
H11 -0.950 -0.871 -1.653
H12 0.677 0.683 -0.873
H13 1.857 0.038 1.245
H14 2.366 -0.917 -0.182

SMILES: N[C@H](CF)OC(F)(F)F

---

atom x y z
C1 -3.258 -1.230 1.526
C2 -2.100 -0.620 0.798
O3 -0.980 -1.065 0.768
O4 -2.456 0.520 0.179
C5 -1.398 1.183 -0.521
O6 -0.580 1.880 0.348
Si7 0.863 1.364 0.967
C8 1.835 0.397 -0.272
C9 1.978 -0.939 -0.517
C10 2.869 -1.073 -1.624
C11 3.208 0.192 -1.979
O12 2.600 1.099 -1.182
H13 -3.520 -0.590 2.366
H14 -2.981 -2.214 1.886
H15 -4.124 -1.288 0.871
H16 -1.909 1.889 -1.166
H17 -0.841 0.444 -1.096
H18 1.581 2.607 1.281
H19 0.675 0.553 2.176
H20 1.481 -1.722 0.028
H21 3.210 -1.979 -2.090
H22 3.847 0.592 -2.745

SMILES: CC(=O)OCO[SiH2]c1ccco1

---

atom x y z
N1 0.851 -2.562 1.759
C2 0.238 -2.013 0.566
C3 0.884 -0.703 0.106
O4 1.781 -0.173 0.729
N5 0.395 -0.199 -1.073
C6 0.764 1.104 -1.477
O7 -0.069 2.046 -0.751
C8 0.232 3.335 -0.950
F9 1.481 3.634 -0.583
F10 0.119 3.690 -2.238
F11 -0.601 4.074 -0.242
C12 -1.250 -1.874 0.827
C13 -1.920 -0.593 1.040
O14 -2.050 -1.297 -0.209
H15 1.778 -2.898 1.538
H16 0.994 -1.813 2.426
H17 0.350 -2.738 -0.244
H18 -0.513 -0.545 -1.354
H19 1.804 1.283 -1.216
H20 0.586 1.236 -2.540
H21 -1.677 -2.762 1.276
H22 -1.353 0.329 0.979
H23 -2.825 -0.561 1.629

SMILES: N[C@H](C(=O)NCOC(F)(F)F)[C@H]1CO1

---

atom x y z
C1 -1.394 -1.290 2.002
C2 -1.618 -1.166 0.823
C3 -1.886 -0.967 -0.600
C4 -1.892 0.513 -0.983
C5 -0.596 1.244 -0.735
O6 -0.513 2.427 -0.550
O7 0.462 0.407 -0.783
C8 1.755 0.987 -0.581
C9 2.597 0.144 0.356
N10 1.942 -0.794 1.070
O11 3.790 0.359 0.437
H12 -1.215 -1.405 3.043
H13 -1.140 -1.503 -1.184
H14 -2.858 -1.397 -0.840
H15 -2.108 0.610 -2.047
H16 -2.666 1.054 -0.445
H17 1.653 1.986 -0.165
H18 2.269 1.050 -1.537
H19 2.472 -1.333 1.728
H20 0.948 -0.923 0.995

SMILES: C#CCCC(=O)OCC(N)=O

---

atom x y z
C1 -1.682 1.546 1.521
C2 -1.639 0.043 1.557
O3 -2.638 -0.638 1.580
C4 -0.258 -0.595 1.531
C5 0.294 -0.562 0.130
C6 -0.353 -1.261 -0.897
C7 0.172 -1.196 -2.173
N8 1.273 -0.496 -2.490
C9 1.867 0.157 -1.510
O10 2.975 0.863 -1.815
C11 1.427 0.166 -0.184
H12 -2.705 1.888 1.404
H13 -1.268 1.939 2.451
H14 -1.062 1.920 0.707
H15 -0.362 -1.623 1.872
H16 0.413 -0.057 2.202
H17 -1.247 -1.833 -0.697
H18 -0.300 -1.724 -2.990
H19 3.119 0.735 -2.759
H20 1.975 0.726 0.560

SMILES: CC(=O)Cc1ccnc(O)c1

---

atom x y z
N1 0.642 -3.573 -1.233
C2 0.442 -2.576 -0.686
C3 0.130 -1.282 -0.049
O4 -1.113 -1.340 0.504
C5 0.355 -0.129 -1.032
C6 0.459 1.268 -0.414
C7 -0.669 1.667 0.523
O8 -1.905 1.208 -0.048
N9 1.205 -1.103 1.072
O10 0.829 -0.718 2.158
O11 2.357 -1.304 0.730
H12 -1.578 -0.501 0.331
H13 -0.476 -0.175 -1.734
H14 1.268 -0.335 -1.586
H15 0.502 1.970 -1.247
H16 1.400 1.366 0.130
H17 -0.688 2.751 0.633
H18 -0.532 1.215 1.505
H19 -2.633 1.592 0.443

SMILES: N#C[C@](O)(CCCO)[N+](=O)[O-]

---

atom x y z
C1 -1.127 -1.802 2.588
O2 -0.991 -0.641 1.760
C3 -0.509 -0.887 0.533
O4 -0.226 -1.993 0.144
C5 -0.342 0.392 -0.240
C6 0.905 1.171 0.232
C7 1.381 1.929 -1.016
C8 0.865 1.073 -2.138
C9 -0.075 0.220 -1.718
S10 -1.065 -0.768 -2.774
H11 -1.817 -2.508 2.134
H12 -0.163 -2.284 2.723
H13 -1.513 -1.442 3.534
H14 -1.248 0.988 -0.094
H15 1.672 0.451 0.524
H16 0.695 1.812 1.085
H17 2.463 2.052 -1.036
H18 0.942 2.930 -1.065
H19 1.180 1.172 -3.167
H20 -1.028 -1.863 -2.005

SMILES: COC(=O)[C@H]1CCC=C1S